A distorted molecule, computed positions (bohr) and forces (hartree/bohr, ±0.00018). Atoms in the order of the SMILES, hydrogens last

**FC(F)(F)O[C@@H]1CN=NN1**

Energy above the relaxed shape: 0.0873 hartree

atom x y z Fx Fy Fz
F1 -3.747 0.796 -2.838 0.0470 0.0225 -0.0155
C2 -1.119 1.688 -3.163 -0.0617 0.0154 -0.0222
F3 -1.105 4.099 -2.456 -0.0103 0.0032 -0.0053
F4 -0.511 1.619 -5.644 -0.0105 -0.0088 0.0363
O5 0.287 0.340 -1.756 0.0528 -0.0512 -0.0152
C6 -0.158 0.208 0.872 0.0556 0.0517 0.0385
C7 2.481 -0.494 2.569 0.0341 0.0317 -0.1889
N8 2.413 -3.181 2.509 0.0109 0.0308 0.0328
N9 0.232 -3.697 2.075 -0.0562 -0.1063 -0.0136
N10 -1.481 -1.792 1.725 -0.0484 -0.0329 -0.0360
H11 -1.115 1.921 1.221 -0.0013 0.0229 0.0209
H12 4.215 0.125 1.081 -0.0429 -0.0116 0.0474
H13 2.461 0.625 4.053 0.0049 0.0371 0.0842
H14 -2.911 -2.276 0.367 0.0258 -0.0043 0.0365